Conformers (computed, isolated molecules, atoms numbered as in the SMILES, hydrogens last, ±0.4 kJ/mol)

**O=[N+]([O-])c1ccc(CBB(O)O)cc1**

conformer	shape	relative energy (kJ/mol)
1	O1-N2-C4-C5 0°; C6-C7-C8-B9 -89°; C7-C8-B9-B10 -91°; C8-B9-B10-O11 -178°; B9-B10-O11-H20 -3°	0.00
2	O1-N2-C4-C5 0°; C6-C7-C8-B9 -81°; C7-C8-B9-B10 -87°; C8-B9-B10-O11 -102°; B9-B10-O11-H20 -180°	0.06
3	O1-N2-C4-C5 2°; C6-C7-C8-B9 89°; C7-C8-B9-B10 -97°; C8-B9-B10-O11 61°; B9-B10-O11-H20 178°	13.00
4	O1-N2-C4-C5 -179°; C6-C7-C8-B9 86°; C7-C8-B9-B10 -87°; C8-B9-B10-O11 135°; B9-B10-O11-H20 3°	13.07
5	O1-N2-C4-C5 179°; C6-C7-C8-B9 -90°; C7-C8-B9-B10 85°; C8-B9-B10-O11 32°; B9-B10-O11-H20 178°	15.01

**CC(=O)N/C=N/OC(C)=O**

conformer	shape	relative energy (kJ/mol)
1	C1-C2-N4-C5 -177°; C2-N4-C5-N6 179°; C5-N6-O7-C8 171°; N6-O7-C8-C9 177°	0.00
2	C1-C2-N4-C5 -180°; C2-N4-C5-N6 180°; C5-N6-O7-C8 180°; N6-O7-C8-C9 -180°	0.27
3	C1-C2-N4-C5 -179°; C2-N4-C5-N6 -180°; C5-N6-O7-C8 -180°; N6-O7-C8-C9 0°	3.71
4	C1-C2-N4-C5 0°; C2-N4-C5-N6 -180°; C5-N6-O7-C8 -180°; N6-O7-C8-C9 -180°	8.83
5	C1-C2-N4-C5 0°; C2-N4-C5-N6 180°; C5-N6-O7-C8 180°; N6-O7-C8-C9 0°	9.00

**O=C(/C=C\[C@H](O)C1CCC1)Cc1ccccc1**

conformer	shape	relative energy (kJ/mol)
1	O1-C2-C3-C4 -6°; C3-C4-C5-O6 37°; C4-C5-O6-H21 -46°; C4-C5-C7-C8 180°; O1-C2-C11-C12 113°; hydrogen bond O6-H···O1 1.75 Å	0.00
2	O1-C2-C3-C4 -4°; C3-C4-C5-O6 47°; C4-C5-O6-H21 -61°; C4-C5-C7-C8 -69°; O1-C2-C11-C12 111°; hydrogen bond O6-H···O1 1.81 Å	4.26
3	O1-C2-C3-C4 19°; C3-C4-C5-O6 -72°; C4-C5-O6-H21 70°; C4-C5-C7-C8 -52°; O1-C2-C11-C12 -120°; hydrogen bond O6-H···O1 1.98 Å	4.30
4	O1-C2-C3-C4 -15°; C3-C4-C5-O6 -140°; C4-C5-O6-H21 -175°; C4-C5-C7-C8 -176°; O1-C2-C11-C12 117°	6.36
5	O1-C2-C3-C4 12°; C3-C4-C5-O6 30°; C4-C5-O6-H21 -58°; C4-C5-C7-C8 59°; O1-C2-C11-C12 -121°; hydrogen bond O6-H···O1 1.79 Å	6.53

**C#C[C@H]1C=CCC[C@H]1B(O)O**

conformer	shape	relative energy (kJ/mol)
1	C7-C8-B9-O10 154°; C8-B9-O10-H21 -1°; C8-B9-O11-H22 -176°	0.00
2	C7-C8-B9-O10 -81°; C8-B9-O10-H21 177°; C8-B9-O11-H22 -1°	1.59
3	C7-C8-B9-O10 4°; C8-B9-O10-H21 3°; C8-B9-O11-H22 -178°	7.74
4	C7-C8-B9-O10 -89°; C8-B9-O10-H21 -5°; C8-B9-O11-H22 3°	16.00
5	C7-C8-B9-O10 -6°; C8-B9-O10-H21 -180°; C8-B9-O11-H22 -178°	19.66

**C#C[C@H]1C=CCC[C@@H]1B(O)O**

conformer	shape	relative energy (kJ/mol)
1	C7-C8-B9-O10 -165°; C8-B9-O10-H21 0°; C8-B9-O11-H22 178°	0.00
2	C7-C8-B9-O10 30°; C8-B9-O10-H21 -3°; C8-B9-O11-H22 -177°	10.46
3	C7-C8-B9-O10 -171°; C8-B9-O10-H21 2°; C8-B9-O11-H22 -2°	11.68

**CC(=O)c1ccc(C(C)=O)s1**

conformer	shape	relative energy (kJ/mol)
1	C1-C2-C4-C5 0°; C6-C7-C8-C9 0°	0.00
2	C1-C2-C4-C5 180°; C6-C7-C8-C9 0°	0.27
3	C1-C2-C4-C5 180°; C6-C7-C8-C9 -180°	3.96